Computed electron affinities of radicals (isolated molecules, 298.15 K, ±2 kJ/mol)

radical: anion | electron affinity (kJ/mol)
CC(=O)OCC([NH])(O)CN: CC(=O)OCC([NH-])(O)CN | 177
C=C[C](OC(C)=N)S(C)=O: C=C[C-](OC(C)=N)S(C)=O | 195
[CH2]C(=O)OCC(N)(O)CN: [CH2-]C(=O)OCC(N)(O)CN | 227
CC(=O)OCC(N)([O])CN: CC(=O)OCC(N)([O-])CN | 251
CC(C)(C)c1cc([S])nc(-c2ccccc2)n1: CC(C)(C)c1cc([S-])nc(-c2ccccc2)n1 | 304